Spider of single atoms of B and N, B22N16, calculated

Start (Å):
B (0.89, 1.26, 0.04); B (-0.33, 1.32, 0.09); B (-1.11, 0.65, -0.03); B (-1.28, -0.59, -0.04); B (-0.38, -1.37, 0.00); B (0.85, -1.23, -0.03); N (2.68, 1.10, 0.69); N (3.71, 1.58, 1.19); N (4.62, 1.91, 0.14); N (5.48, 2.38, -0.84); B (1.17, 2.47, 0.76); B (1.55, 3.68, 1.17); B (2.06, 4.68, 0.16); B (2.23, 5.48, -1.01); N (-1.26, 2.65, 0.64); N (-1.52, 3.61, 1.18); N (-1.82, 4.55, 0.10); N (-2.30, 5.61, -1.17); B (-2.64, 1.09, 0.72); B (-3.75, 1.55, 1.18); B (-4.59, 1.85, 0.07); B (-5.55, 2.24, -0.89); N (-2.67, -1.09, 0.73); N (-3.76, -1.60, 1.18); N (-4.64, -2.02, 0.12); N (-5.53, -2.31, -1.05); B (-1.12, -2.63, 0.73); B (-1.38, -3.76, 1.24); B (-1.89, -4.69, 0.08); B (-2.19, -5.59, -0.90); N (1.09, -2.63, 0.59); N (1.69, -3.76, 1.23); N (2.00, -4.65, 0.07); N (2.27, -5.53, -1.00); B (2.61, -1.13, 0.69); B (3.67, -1.54, 1.18); B (4.66, -1.91, 0.06); B (5.53, -2.26, -1.08)

Relaxed: B22N10 and 3 N2
Energy released: 8356 kJ/mol, ±2%

Heated to 2200 K, 1.5 ps at each temperature: B22N4 and 6 N2 (nitrogen)

* * *

Spider of single atoms of C and N, C23N16

Start (Å):
C (1.47, 0.02, 0.08); C (0.75, 1.16, 0.01); C (-0.19, 1.23, -0.01); C (-1.16, 0.51, 0.10); C (-1.12, -0.50, -0.01); C (-0.46, -1.23, -0.01); C (0.90, -1.09, -0.03); N (2.44, 0.97, 0.66); N (3.36, 1.41, 1.12); N (4.26, 1.76, 0.20); N (5.05, 2.15, -0.99); C (1.03, 2.44, 0.66); C (1.41, 3.38, 1.03); C (1.67, 4.23, 0.09); C (1.96, 5.11, -0.81); N (-1.01, 2.36, 0.72); N (-1.41, 3.34, 1.16); N (-1.77, 4.11, 0.05); N (-2.07, 4.87, -0.87); C (-2.41, 0.98, 0.60); C (-3.53, 1.33, 1.10); C (-4.30, 1.76, 0.11); C (-5.13, 2.09, -0.96); N (-2.41, -1.00, 0.59); N (-3.41, -1.36, 1.04); N (-4.26, -1.67, 0.12); N (-4.96, -2.16, -0.87); C (-0.93, -2.40, 0.62); C (-1.49, -3.40, 1.05); C (-1.69, -4.21, 0.11); C (-2.13, -4.92, -0.95); N (1.00, -2.47, 0.63); N (1.53, -3.47, 1.08); N (1.86, -4.41, 0.08); N (2.08, -4.94, -0.88); C (2.46, -0.98, 0.67); C (3.47, -1.46, 1.10); C (4.48, -1.77, 0.11); C (5.10, -1.96, -0.86)

Relaxed: C23N6 and 5 N2 (nitrogen)
Energy released: 1908 kcal/mol, ±2%

Heated to 2200 K, 1.5 ps at each temperature: C23N4 and 6 N2

* * *

Stick-man of single atoms of C, H, N and O, C2H4N6O6

Start (Å):
C (0.62, 1.06, -0.01); N (-0.66, 1.06, 0.03); H (-1.11, 0.01, 0.07); O (-0.48, -1.01, -0.02); N (0.58, -1.09, 0.02); O (-0.05, -2.31, 0.05); O (0.04, -3.35, -0.04); O (0.04, -4.42, 0.01); H (-2.60, -1.38, 0.06); H (-1.48, -1.70, 0.04); O (1.61, -1.54, 0.01); H (2.71, -1.08, -0.01); N (-1.84, -7.50, 0.06); N (-1.33, -6.69, 0.02); N (-0.76, -5.80, -0.11); O (0.78, -5.90, 0.01); N (1.35, -6.62, 0.09); C (1.79, -7.54, -0.01)

Relaxed: CN4O, HNO2, CHN, O3 and H2
Energy released: 56.7 eV, ±2%

Heated to 2200 K, 1.5 ps at each temperature: HNO2, CHN, O3, H2, N2 (nitrogen) and 2 other small pieces